Computed torsional energies (gas phase, the rest relaxed at each angle, atoms numbered as in the SMILES, hydrogens last, from a machine-learned potential, ±0.1 kcal/mol)

**O=C(O)[C@@H]1C=CC1**

| O1-C2-C4-C5 angle (degrees) | energy (kcal/mol) |
| --- | --- |
| -120 | 0.7 |
| -60 | 1.2 |
| 0 | 0.4 |
| 60 | 0.5 |
| 120 | 0.2 |
| 180 | 1.0 |

**CC#C[C@@H](C)CC**

| C3-C4-C6-C7 angle (degrees) | energy (kcal/mol) |
| --- | --- |
| -120 | 5.9 |
| -60 | 0.7 |
| 0 | 4.8 |
| 60 | 0.0 |
| 120 | 3.7 |
| 180 | 0.9 |

**C=C[C@@H](F)OC#N**

| C2-C3-O5-C6 angle (degrees) | energy (kcal/mol) |
| --- | --- |
| -120 | 3.7 |
| -60 | 0.0 |
| 0 | 2.0 |
| 60 | 1.8 |
| 120 | 1.6 |
| 180 | 0.4 |

**CS(=O)(=O)[C@@H]1CCC1=O**

| C1-S2-C5-C6 angle (degrees) | energy (kcal/mol) |
| --- | --- |
| -120 | 5.7 |
| -60 | 3.7 |
| 0 | 8.7 |
| 60 | 3.7 |
| 120 | 4.0 |
| 180 | 0.7 |

**[SiH3]CC=S**

| Si1-C2-C3-S4 angle (degrees) | energy (kcal/mol) |
| --- | --- |
| -120 | 0.6 |
| -60 | 1.5 |
| 0 | 1.8 |
| 60 | 1.5 |
| 120 | 0.6 |
| 180 | 4.8 |

**Cc1ccc(CC=N)cc1**

| C5-C6-C7-N8 angle (degrees) | energy (kcal/mol) |
| --- | --- |
| -120 | 0.0 |
| -60 | 2.5 |
| 0 | 1.7 |
| 60 | 2.5 |
| 120 | 0.0 |
| 180 | 1.8 |